# Geometry and vibrations (calculated, isolated molecules, Å, at the energy minimum)

## C#C[C@@]1(Cl)[C@@H](C=C)CSC[C@@]1(CC(F)(F)F)C(=O)O, C12H12ClF3O2S

31
C12H12ClF3O2S
C 1.73 -0.44 2.66
C 1.29 -0.10 1.60
C 0.72 0.30 0.31
Cl 1.40 1.93 -0.08
C 1.22 -0.65 -0.81
C 2.72 -0.68 -0.88
C 3.40 -0.44 -2.00
C 0.71 -2.08 -0.61
S -1.08 -2.19 -0.67
C -1.39 -1.04 0.68
C -0.85 0.38 0.43
C -1.44 1.03 -0.83
C -2.95 1.08 -0.89
F -3.51 1.49 0.25
F -3.34 1.92 -1.85
F -3.50 -0.11 -1.18
C -1.21 1.19 1.68
O -1.57 0.71 2.72
O -1.11 2.52 1.49
H 2.12 -0.73 3.61
H 0.83 -0.27 -1.76
H 3.24 -0.96 0.02
H 2.90 -0.16 -2.92
H 4.48 -0.52 -2.03
H 1.09 -2.71 -1.41
H 1.07 -2.49 0.34
H -2.46 -1.01 0.84
H -0.94 -1.43 1.59
H -1.13 0.48 -1.72
H -1.09 2.05 -0.91
H -1.37 2.93 2.33

Frequencies (harmonic, cm-1): 39, 53, 66, 80, 89, 93, 122, 132, 164, 170, 185, 197, 220, 234, 271, 279, 308, 339, 340, 355, 384, 393, 414, 460, 470, 507, 525, 542, 561, 616, 634, 648, 666, 671, 687, 698, 768, 784, 798, 819, 856, 866, 874, 923, 940, 946, 984, 1018, 1032, 1047, 1071, 1114, 1150, 1156, 1164, 1192, 1223, 1225, 1260, 1278, 1293, 1301, 1320, 1332, 1336, 1351, 1386, 1414, 1463, 1467, 1471, 1480, 1692, 1808, 2173, 3050, 3076, 3090, 3103, 3120, 3144, 3148, 3160, 3165, 3239, 3456, 3761
Zero-point energy: 585.6 kJ/mol
Entropy at 298.15 K (vibrations below 60 cm^-1 counted as 60): 587.4 J/(mol K)
Rotational constants (GHz): 0.447, 0.278, 0.248

## C#C[C@@]1(Cl)[C@@H](C=C)CSC[C@]1(CC(F)(F)F)C(=O)O, C12H12ClF3O2S

31
C12H12ClF3O2S
C 1.08 -1.07 2.63
C 0.83 -0.86 1.47
C 0.50 -0.61 0.07
Cl 1.97 -1.05 -0.88
C -0.65 -1.57 -0.37
C -0.26 -3.01 -0.21
C -0.34 -3.90 -1.19
C -1.92 -1.31 0.43
S -2.56 0.37 0.24
C -1.07 1.24 0.76
C 0.15 0.91 -0.12
C 1.37 1.72 0.35
C 1.45 3.20 0.07
F 1.64 3.48 -1.22
F 2.51 3.71 0.73
F 0.39 3.90 0.48
C -0.21 1.21 -1.58
O 0.02 0.51 -2.54
O -0.84 2.39 -1.68
H 1.32 -1.27 3.65
H -0.84 -1.37 -1.43
H 0.05 -3.32 0.79
H -0.09 -4.94 -1.03
H -0.63 -3.61 -2.19
H -2.70 -1.97 0.07
H -1.76 -1.52 1.49
H -1.30 2.30 0.68
H -0.84 1.01 1.80
H 1.45 1.61 1.43
H 2.28 1.30 -0.08
H -1.02 2.52 -2.62

Frequencies (harmonic, cm-1): 46, 56, 66, 81, 97, 113, 122, 138, 163, 168, 181, 200, 222, 227, 264, 281, 293, 321, 352, 367, 369, 389, 433, 447, 481, 485, 538, 546, 575, 613, 626, 646, 661, 668, 690, 695, 748, 782, 801, 823, 846, 874, 904, 916, 939, 948, 979, 1019, 1048, 1069, 1078, 1099, 1141, 1158, 1169, 1179, 1201, 1222, 1265, 1282, 1298, 1306, 1321, 1342, 1344, 1348, 1381, 1422, 1463, 1467, 1475, 1481, 1692, 1818, 2168, 3053, 3074, 3080, 3105, 3121, 3138, 3145, 3158, 3165, 3240, 3456, 3772
Zero-point energy: 585.8 kJ/mol
Entropy at 298.15 K (vibrations below 60 cm^-1 counted as 60): 585.5 J/(mol K)
Rotational constants (GHz): 0.497, 0.258, 0.235

## C#C[C@@]1(Cl)[C@H](C=C)CSC[C@@]1(CC(F)(F)F)C(=O)O, C12H12ClF3O2S

31
C12H12ClF3O2S
C -2.18 -2.66 0.39
C -1.66 -1.58 0.33
C -1.00 -0.28 0.28
Cl -2.29 0.92 -0.13
C -0.51 0.05 1.73
C -0.06 1.46 2.00
C -0.86 2.40 2.52
C 0.57 -0.94 2.17
S 2.04 -0.83 1.14
C 1.22 -1.29 -0.39
C 0.12 -0.31 -0.84
C 0.64 1.11 -1.12
C 1.79 1.20 -2.09
F 1.95 2.46 -2.50
F 2.96 0.82 -1.55
F 1.61 0.44 -3.18
C -0.48 -0.91 -2.12
O -0.31 -2.04 -2.48
O -1.23 -0.03 -2.81
H -2.65 -3.62 0.43
H -1.40 -0.13 2.34
H 0.98 1.68 1.83
H -1.90 2.20 2.72
H -0.48 3.38 2.74
H 0.88 -0.70 3.19
H 0.19 -1.96 2.16
H 0.78 -2.28 -0.28
H 1.98 -1.36 -1.16
H -0.16 1.72 -1.52
H 0.99 1.57 -0.20
H -1.55 -0.50 -3.59

Frequencies (harmonic, cm-1): 41, 53, 71, 83, 89, 115, 120, 146, 163, 169, 187, 200, 222, 256, 272, 302, 320, 333, 347, 357, 382, 396, 420, 476, 504, 516, 526, 540, 559, 611, 631, 657, 666, 670, 685, 701, 742, 769, 804, 813, 837, 858, 874, 920, 938, 955, 1018, 1026, 1034, 1047, 1072, 1077, 1135, 1152, 1164, 1200, 1223, 1248, 1260, 1276, 1291, 1306, 1314, 1335, 1338, 1351, 1386, 1415, 1461, 1468, 1470, 1481, 1686, 1808, 2173, 3046, 3063, 3092, 3122, 3123, 3147, 3149, 3162, 3182, 3241, 3458, 3763
Zero-point energy: 586.5 kJ/mol
Entropy at 298.15 K (vibrations below 60 cm^-1 counted as 60): 581.2 J/(mol K)
Rotational constants (GHz): 0.405, 0.306, 0.274

## N#CC[C@@H](N[SiH3])C(=O)O, C4H8N2O2Si

17
C4H8N2O2Si
N 0.77 -2.71 -1.75
C 0.47 -2.28 -0.72
C 0.09 -1.67 0.55
C -0.18 -0.16 0.38
N 0.98 0.53 -0.11
Si 1.31 2.16 0.34
C -1.41 0.05 -0.51
O -1.41 0.66 -1.54
O -2.49 -0.56 0.00
H 0.91 -1.79 1.26
H -0.79 -2.18 0.94
H -0.45 0.22 1.37
H 1.19 0.27 -1.06
H 0.29 3.14 -0.10
H 2.61 2.52 -0.25
H 1.35 2.21 1.81
H -3.22 -0.40 -0.61

Frequencies (harmonic, cm-1): 45, 52, 58, 88, 103, 185, 245, 297, 351, 374, 454, 516, 547, 620, 642, 692, 716, 763, 811, 861, 933, 950, 979, 990, 1001, 1044, 1152, 1192, 1244, 1274, 1308, 1361, 1391, 1466, 1476, 1833, 2232, 2250, 2282, 2298, 3053, 3085, 3139, 3554, 3769
Zero-point energy: 321.1 kJ/mol
Entropy at 298.15 K (vibrations below 60 cm^-1 counted as 60): 433.8 J/(mol K)
Rotational constants (GHz): 1.675, 1.021, 0.787

## COC(=O)CO/C=C/SC, C6H10O3S

20
C6H10O3S
C 1.64 0.02 2.17
O 1.44 -0.72 0.96
C 1.79 -0.06 -0.14
O 2.28 1.03 -0.16
C 1.55 -0.88 -1.40
O 0.50 -1.81 -1.30
C -0.74 -1.29 -1.22
C -1.09 0.00 -1.24
S -2.79 0.44 -1.23
C -2.88 1.27 0.37
H 2.69 0.29 2.28
H 1.04 0.93 2.16
H 1.32 -0.63 2.97
H 2.45 -1.46 -1.60
H 1.39 -0.18 -2.22
H -1.49 -2.07 -1.14
H -0.36 0.80 -1.31
H -2.19 2.11 0.41
H -2.67 0.57 1.17
H -3.90 1.65 0.47

Frequencies (harmonic, cm-1): 36, 41, 56, 109, 146, 158, 174, 186, 225, 289, 310, 342, 386, 457, 579, 603, 720, 729, 804, 867, 904, 967, 976, 992, 1013, 1043, 1076, 1186, 1196, 1221, 1285, 1301, 1331, 1350, 1354, 1389, 1474, 1479, 1487, 1490, 1497, 1506, 1653, 1796, 3043, 3066, 3067, 3128, 3135, 3144, 3150, 3172, 3186, 3217
Zero-point energy: 415.6 kJ/mol
Entropy at 298.15 K (vibrations below 60 cm^-1 counted as 60): 456.6 J/(mol K)
Rotational constants (GHz): 1.628, 0.658, 0.551

## COC(=O)CO/C=C\SC, C6H10O3S

20
C6H10O3S
C 3.25 0.89 -1.18
O 2.13 1.51 -0.53
C 1.11 0.69 -0.28
O 1.08 -0.48 -0.56
C -0.00 1.45 0.42
O -1.15 0.67 0.60
C -1.09 -0.20 1.65
C -1.91 -1.24 1.77
S -3.12 -1.80 0.64
C -2.31 -1.54 -0.95
H 3.67 0.11 -0.55
H 2.94 0.45 -2.12
H 3.97 1.68 -1.34
H 0.38 1.83 1.37
H -0.28 2.30 -0.20
H -0.34 0.02 2.40
H -1.84 -1.82 2.68
H -2.36 -0.50 -1.26
H -1.28 -1.86 -0.90
H -2.86 -2.15 -1.66

Frequencies (harmonic, cm-1): 33, 36, 54, 82, 132, 144, 164, 186, 233, 267, 322, 350, 428, 492, 584, 683, 693, 725, 730, 783, 889, 907, 979, 991, 1006, 1034, 1074, 1186, 1188, 1219, 1242, 1261, 1325, 1356, 1388, 1417, 1469, 1479, 1482, 1492, 1498, 1509, 1679, 1820, 3033, 3059, 3068, 3126, 3152, 3153, 3154, 3166, 3185, 3204
Zero-point energy: 414.6 kJ/mol
Entropy at 298.15 K (vibrations below 60 cm^-1 counted as 60): 459.5 J/(mol K)
Rotational constants (GHz): 2.749, 0.513, 0.475